# Calculated conformers (isolated molecules, atoms numbered as in the SMILES, hydrogens last, ±0.4 kJ/mol)

## CS(=O)(=O)CC(=O)OCC1CC1

conformer: shape, ΔE (kJ/mol)
- 1: C1-S2-C5-C6 70°; S2-C5-C6-O7 -70°; C5-C6-O8-C9 -173°; C6-O8-C9-C10 93°; O8-C9-C10-C11 -85°, 0.00
- 2: C1-S2-C5-C6 70°; S2-C5-C6-O7 -72°; C5-C6-O8-C9 -176°; C6-O8-C9-C10 177°; O8-C9-C10-C11 -150°, 1.08
- 3: C1-S2-C5-C6 71°; S2-C5-C6-O7 -74°; C5-C6-O8-C9 -174°; C6-O8-C9-C10 169°; O8-C9-C10-C11 -79°, 1.14
- 4: C1-S2-C5-C6 70°; S2-C5-C6-O7 -69°; C5-C6-O8-C9 -178°; C6-O8-C9-C10 -94°; O8-C9-C10-C11 86°, 1.33

## CS(=O)(=O)CC(=O)OCCC(=O)O

- 1: C1-S2-C5-C6 84°; S2-C5-C6-O7 114°; C5-C6-O8-C9 168°; C6-O8-C9-C10 -75°; O8-C9-C10-C11 -63°, 0.00
- 2: C1-S2-C5-C6 53°; S2-C5-C6-O7 -89°; C5-C6-O8-C9 -168°; C6-O8-C9-C10 126°; O8-C9-C10-C11 -60°, 1.98
- 3: C1-S2-C5-C6 73°; S2-C5-C6-O7 -73°; C5-C6-O8-C9 -173°; C6-O8-C9-C10 80°; O8-C9-C10-C11 175°, 5.34
- 4: C1-S2-C5-C6 61°; S2-C5-C6-O7 -96°; C5-C6-O8-C9 -175°; C6-O8-C9-C10 65°; O8-C9-C10-C11 37°, 6.15
- 5: C1-S2-C5-C6 67°; S2-C5-C6-O7 -68°; C5-C6-O8-C9 -170°; C6-O8-C9-C10 136°; O8-C9-C10-C11 -50°; hydrogen bond O13-H···O3 2.27 Å, 7.26

## CS(=O)(=O)CC(=O)OCCN

- 1: C1-S2-C5-C6 72°; S2-C5-C6-O7 -73°; C5-C6-O8-C9 -174°; C6-O8-C9-C10 102°; O8-C9-C10-N11 -62°; hydrogen bond N11-H···O4 2.27 Å, 0.00
- 2: C1-S2-C5-C6 -69°; S2-C5-C6-O7 70°; C5-C6-O8-C9 178°; C6-O8-C9-C10 -180°; O8-C9-C10-N11 -64°, 5.33
- 3: C1-S2-C5-C6 83°; S2-C5-C6-O7 118°; C5-C6-O8-C9 174°; C6-O8-C9-C10 -100°; O8-C9-C10-N11 62°; hydrogen bond N11-H···O3 2.25 Å, 5.82
- 4: C1-S2-C5-C6 71°; S2-C5-C6-O7 -72°; C5-C6-O8-C9 -174°; C6-O8-C9-C10 83°; O8-C9-C10-N11 179°, 9.12
- 5: C1-S2-C5-C6 71°; S2-C5-C6-O7 -70°; C5-C6-O8-C9 -177°; C6-O8-C9-C10 -83°; O8-C9-C10-N11 -177°, 10.31

## CS(=O)(=O)CC(=O)OCCO

- 1: C1-S2-C5-C6 -67°; S2-C5-C6-O7 83°; C5-C6-O8-C9 167°; C6-O8-C9-C10 -109°; O8-C9-C10-O11 66°; hydrogen bond O11-H···O4 1.98 Å, 0.00
- 2: C1-S2-C5-C6 62°; S2-C5-C6-O7 -85°; C5-C6-O8-C9 -165°; C6-O8-C9-C10 107°; O8-C9-C10-O11 -63°; hydrogen bond O11-H···O3 1.96 Å, 0.00
- 3: C1-S2-C5-C6 71°; S2-C5-C6-O7 -72°; C5-C6-O8-C9 -177°; C6-O8-C9-C10 179°; O8-C9-C10-O11 64°, 11.87
- 4: C1-S2-C5-C6 -52°; S2-C5-C6-O7 99°; C5-C6-O8-C9 172°; C6-O8-C9-C10 -86°; O8-C9-C10-O11 61°, 12.78
- 5: C1-S2-C5-C6 -71°; S2-C5-C6-O7 71°; C5-C6-O8-C9 173°; C6-O8-C9-C10 71°; O8-C9-C10-O11 -95°; hydrogen bond O11-H···O7 1.94 Å, 13.04

## CS(=O)(=O)CC(=O)OCO

- 1: C1-S2-C5-C6 72°; S2-C5-C6-O7 -71°; C5-C6-O8-C9 -176°; C6-O8-C9-O10 -68°; O8-C9-O10-H18 75°; hydrogen bond O10-H···O7 2.23 Å, 0.00
- 2: C1-S2-C5-C6 -71°; S2-C5-C6-O7 64°; C5-C6-O8-C9 -179°; C6-O8-C9-O10 -69°; O8-C9-O10-H18 74°; hydrogen bond O10-H···O7 2.26 Å, 3.33
- 3: C1-S2-C5-C6 -81°; S2-C5-C6-O7 -116°; C5-C6-O8-C9 -177°; C6-O8-C9-O10 -70°; O8-C9-O10-H18 76°; hydrogen bond O10-H···O7 2.25 Å, 4.65
- 4: C1-S2-C5-C6 72°; S2-C5-C6-O7 99°; C5-C6-O8-C9 177°; C6-O8-C9-O10 -70°; O8-C9-O10-H18 75°; hydrogen bond O10-H···O7 2.30 Å, 5.41
- 5: C1-S2-C5-C6 68°; S2-C5-C6-O7 -86°; C5-C6-O8-C9 -162°; C6-O8-C9-O10 72°; O8-C9-O10-H18 54°, 9.11

## CS(=O)(=O)COC(=O)CBr

- 1: C1-S2-C5-O6 65°; S2-C5-O6-C7 -98°; C5-O6-C7-O8 -3°; O6-C7-C9-Br10 -83°, 0.00
- 2: C1-S2-C5-O6 108°; S2-C5-O6-C7 -77°; C5-O6-C7-O8 -2°; O6-C7-C9-Br10 79°, 1.44
- 3: C1-S2-C5-O6 -66°; S2-C5-O6-C7 -102°; C5-O6-C7-O8 -5°; O6-C7-C9-Br10 75°, 2.92
- 4: C1-S2-C5-O6 83°; S2-C5-O6-C7 -89°; C5-O6-C7-O8 1°; O6-C7-C9-Br10 -178°, 4.30